## Enthalpies of isomers, calculated (isolated molecules, 298.15 K, ±0.3 kcal/mol)

### C9H16N2O3

| isomer | ΔH relative to the lowest isomer listed (kcal/mol) |
| --- | --- |
| CC(=O)N[C@H]1CCC[C@@H](NC(C)=O)O1 | 0.0 |
| CC(=O)N[C@@H]1CCC[C@@H](NC(C)=O)O1 | 0.0 |

### C5H9BO2

| isomer | ΔH relative to the lowest isomer listed (kcal/mol) |
| --- | --- |
| OB(O)[C@@H]1C=CCC1 | 0.0 |
| C=C(C)CBC(=O)O | 74.4 |
| OB(O)/C=C\C1CC1 | 19.4 |
| C=CC/C=C/B(O)O | 14.2 |